**Reaction enthalpies from bond strengths, computed (isolated molecules, 298.15 K, bond dissociation enthalpies in kJ/mol, machine-learned potential, ±2 kJ/mol)**

NCc1csc(C(N)=O)n1 + methane, C -> ethylamine, CCN + NC(=O)c1nccs1
Broken: C-C in NCc1csc(C(N)=O)n1 416, C-H in methane, C 438
Formed: C-C in ethylamine, CCN 345, C-H in NC(=O)c1nccs1 481
ΔH = 854 - 826 = 28 kJ/mol

CC(=O)CC(N)(C#N)CB(O)O + methane, C -> CCB(O)O + CC(=O)CC(N)C#N
Broken: C-C in CC(=O)CC(N)(C#N)CB(O)O 297, C-H in methane, C 438
Formed: C-C in CCB(O)O 353, C-H in CC(=O)CC(N)C#N 343
ΔH = 735 - 696 = 39 kJ/mol

Clc1nnns1 + water, O -> Oc1nnns1 + hydrogen chloride, Cl
Broken: C-Cl in Clc1nnns1 394, O-H in water, O 496
Formed: C-O in Oc1nnns1 484, Cl-H in hydrogen chloride, Cl 431
ΔH = 890 - 915 = -25 kJ/mol